Enthalpies of homolysis, computed (gas phase, 298.15 K, ±2 kJ/mol):

N#Cc1ccc(CC=S)cc1:

bond: radicals formed | enthalpy of homolysis (kJ/mol)
C-C: [CH2]c1ccc(C#N)cc1 + [CH]=S | 298.9
C-H: N#Cc1ccc([CH]C=S)cc1 + hydrogen atom ([H]) | 310.0
C-C: N#Cc1cc[c]cc1 + [CH2]C=S | 347.6
C-H: N#Cc1ccc(C[C]=S)cc1 + hydrogen atom ([H]) | 387.2
C-H: N#Cc1c[c]c(CC=S)cc1 + hydrogen atom ([H]) | 474.2
C-H: N#Cc1[c]cc(CC=S)cc1 + hydrogen atom ([H]) | 479.2
C-C: [C]#N + S=CCc1cc[c]cc1 | 559.0

COC=C=CC1CCC1:

C-O: methyl radical ([CH3]) + [O]C=C=CC1CCC1 | 265.0
C-O: methoxy radical (C[O]) + [CH]=C=CC1CCC1 | 316.2
C-C: [CH]=C=COC + [CH]1CCC1 | 330.1
C-H: COC=C=C[C]1CCC1 + hydrogen atom ([H]) | 357.4
C-H: COC=C=[C]C1CCC1 + hydrogen atom ([H]) | 358.6
C-H: CO[C]=C=CC1CCC1 + hydrogen atom ([H]) | 404.5
C-H: [CH2]OC=C=CC1CCC1 + hydrogen atom ([H]) | 410.1
C-H: COC=C=CC1C[CH]C1 + hydrogen atom ([H]) | 418.4
C-H: COC=C=CC1[CH]CC1 + hydrogen atom ([H]) | 420.8

CC(C)(Cl)C[N+](=O)[O-]:

C-N: [CH2]C(C)(C)Cl + O=[N+][O-] | 247.3
C-Cl: C[C](C)C[N+](=O)[O-] + chlorine atom ([Cl]) | 340.9
C-C: C[C](C)Cl + [CH2][N+](=O)[O-] | 359.0
C-C: methyl radical ([CH3]) + C[C](Cl)C[N+](=O)[O-] | 362.9
C-H: CC(C)(Cl)[CH][N+](=O)[O-] + hydrogen atom ([H]) | 416.3
C-H: [CH2]C(C)(Cl)C[N+](=O)[O-] + hydrogen atom ([H]) | 426.6

O=CCNC(=O)C(Br)CCc1ccccc1:

C-Br: O=CCNC(=O)[CH]CCc1ccccc1 + bromine atom ([Br]) | 266.3
C-C: [CH2]C(Br)C(=O)NCC=O + benzyl radical ([CH2]c1ccccc1) | 318.9
C-C: formyl radical ([CH]=O) + [CH2]NC(=O)C(Br)CCc1ccccc1 | 319.7
C-H: O=C[CH]NC(=O)C(Br)CCc1ccccc1 + hydrogen atom ([H]) | 333.3
C-C: O=CCNC(=O)[CH]Br + [CH2]Cc1ccccc1 | 354.8
C-C: O=[C]NCC=O + Br[CH]CCc1ccccc1 | 358.2
C-H: O=CCNC(=O)C(Br)C[CH]c1ccccc1 + hydrogen atom ([H]) | 365.1
C-N: [CH2]C=O + [NH]C(=O)C(Br)CCc1ccccc1 | 374.0
C-H: O=[C]CNC(=O)C(Br)CCc1ccccc1 + hydrogen atom ([H]) | 376.0
C-H: O=CCNC(=O)[C](Br)CCc1ccccc1 + hydrogen atom ([H]) | 379.9
C-H: O=CCNC(=O)C(Br)[CH]Cc1ccccc1 + hydrogen atom ([H]) | 406.1
C-N: [NH]CC=O + O=[C]C(Br)CCc1ccccc1 | 409.1
C-C: [CH2]CC(Br)C(=O)NCC=O + phenyl radical ([c]1ccccc1) | 433.3
N-H: O=CC[N]C(=O)C(Br)CCc1ccccc1 + hydrogen atom ([H]) | 460.5
C-H: O=CCNC(=O)C(Br)CCc1cc[c]cc1 + hydrogen atom ([H]) | 461.2
C-H: O=CCNC(=O)C(Br)CCc1c[c]ccc1 + hydrogen atom ([H]) | 470.4
C-H: O=CCNC(=O)C(Br)CCc1[c]cccc1 + hydrogen atom ([H]) | 470.9

N=CCc1ccc(N)cc1:

C-C: [CH]=N + [CH2]c1ccc(N)cc1 | 319.9
C-H: N=C[CH]c1ccc(N)cc1 + hydrogen atom ([H]) | 336.1
N-H: [N]=CCc1ccc(N)cc1 + hydrogen atom ([H]) | 376.8
N-H: [NH]c1ccc(CC=N)cc1 + hydrogen atom ([H]) | 379.6
C-C: [CH2]C=N + Nc1cc[c]cc1 | 391.2
C-H: N=[C]Cc1ccc(N)cc1 + hydrogen atom ([H]) | 404.9
C-N: N=CCc1cc[c]cc1 + amino radical ([NH2]) | 437.0
C-H: N=CCc1[c]cc(N)cc1 + hydrogen atom ([H]) | 471.3
C-H: N=CCc1c[c]c(N)cc1 + hydrogen atom ([H]) | 473.9

O=Cc1cnon1:

C-H: O=[C]c1cnon1 + hydrogen atom ([H]) | 390.3
C-C: formyl radical ([CH]=O) + [c]1cnon1 | 427.9
C-H: O=Cc1[c]non1 + hydrogen atom ([H]) | 506.2

CC(O)(O)CN:

C-C: C[C](O)O + [CH2]N | 356.8
C-C: methyl radical ([CH3]) + NC[C](O)O | 375.6
C-N: [CH2]C(C)(O)O + amino radical ([NH2]) | 380.5
C-H: CC(O)(O)[CH]N + hydrogen atom ([H]) | 396.5
C-O: C[C](O)CN + hydroxyl radical ([OH]) | 419.4
N-H: CC(O)(O)C[NH] + hydrogen atom ([H]) | 427.4
C-H: [CH2]C(O)(O)CN + hydrogen atom ([H]) | 432.4
O-H: CC([O])(O)CN + hydrogen atom ([H]) | 455.3